# Bond dissociation enthalpies, computed (gas phase, 298.15 K, some bonds left out, machine-learned potential, ±0.5 kcal/mol)

## Cc1nsc(CCO)n1

bond	radicals formed	bond dissociation enthalpy (kcal/mol)
C-C	[CH2]c1nc(C)ns1 + [CH2]O	78.2
C-H	Cc1nsc([CH]CO)n1 + hydrogen atom, [H]	89.6
C-H	[CH2]c1nsc(CCO)n1 + hydrogen atom, [H]	92.8
C-H	Cc1nsc(C[CH]O)n1 + hydrogen atom, [H]	94.5
C-O	[CH2]Cc1nc(C)ns1 + hydroxyl radical, [OH]	97.4
O-H	Cc1nsc(CC[O])n1 + hydrogen atom, [H]	107.8
C-C	methyl radical, [CH3] + OCCc1n[c]ns1	108.0
C-C	Cc1n[c]sn1 + [CH2]CO	108.1

## Cc1nsc2cc(C(=O)Nc3nnno3)c(OCC(C)C)nc12

bond	radicals formed	bond dissociation enthalpy (kcal/mol)
C-O	Cc1nsc2cc(C(=O)Nc3nnno3)c([O])nc12 + [CH2]C(C)C	74.5
C-C	C[CH]COc1nc2c(C)nsc2cc1C(=O)Nc1nnno1 + methyl radical, [CH3]	89.7
C-C	[CH2]Oc1nc2c(C)nsc2cc1C(=O)Nc1nnno1 + isopropyl radical, C[CH]C	90.6
C-H	[CH2]c1nsc2cc(C(=O)Nc3nnno3)c(OCC(C)C)nc12 + hydrogen atom, [H]	90.8
C-N	Cc1nsc2cc([C]=O)c(OCC(C)C)nc12 + [NH]c1nnno1	91.7
C-H	C[C](C)COc1nc2c(C)nsc2cc1C(=O)Nc1nnno1 + hydrogen atom, [H]	97.0
C-H	Cc1nsc2cc(C(=O)Nc3nnno3)c(O[CH]C(C)C)nc12 + hydrogen atom, [H]	99.3
C-H	[CH2]C(C)COc1nc2c(C)nsc2cc1C(=O)Nc1nnno1 + hydrogen atom, [H]	101.9
C-C	methyl radical, [CH3] + CC(C)COc1nc2[c]nsc2cc1C(=O)Nc1nnno1	105.9
C-O	Cc1nsc2cc(C(=O)Nc3nnno3)[c]nc12 + CC(C)C[O]	106.4
C-C	Cc1nsc2c[c]c(OCC(C)C)nc12 + O=[C]Nc1nnno1	106.7
N-H	Cc1nsc2cc(C(=O)[N]c3nnno3)c(OCC(C)C)nc12 + hydrogen atom, [H]	106.9
C-H	Cc1nsc2[c]c(C(=O)Nc3nnno3)c(OCC(C)C)nc12 + hydrogen atom, [H]	115.7

## Cc1nsnc1OC(F)F

bond	radicals formed	bond dissociation enthalpy (kcal/mol)
C-O	Cc1nsnc1[O] + F[CH]F	78.2
C-H	[CH2]c1nsnc1OC(F)F + hydrogen atom, [H]	91.0
C-H	Cc1nsnc1O[C](F)F + hydrogen atom, [H]	105.5
C-O	Cc1[c]nsn1 + [O]C(F)F	108.4
C-C	methyl radical, [CH3] + FC(F)Oc1[c]nsn1	108.6
C-F	Cc1nsnc1O[CH]F + fluorine atom, [F]	123.9

## Cc1oc(F)cc1C#N

bond	radicals formed	bond dissociation enthalpy (kcal/mol)
C-H	[CH2]c1oc(F)cc1C#N + hydrogen atom, [H]	85.9
C-C	methyl radical, [CH3] + N#Cc1[c]oc(F)c1	117.4
C-H	Cc1oc(F)[c]c1C#N + hydrogen atom, [H]	123.4
C-F	Cc1o[c]cc1C#N + fluorine atom, [F]	130.4
C-C	Cc1[c]cc(F)o1 + [C]#N	140.9

## Cc1ocnc1OC12NCCCC1CCCC2B(O)O

bond	radicals formed	bond dissociation enthalpy (kcal/mol)
C-O	Cc1ocnc1[O] + OB(O)C1CCCC2CCCN[C]21	66.4
C-H	[CH2]c1ocnc1OC12NCCCC1CCCC2B(O)O + hydrogen atom, [H]	92.4
C-H	Cc1ocnc1OC12N[CH]CCC1CCCC2B(O)O + hydrogen atom, [H]	97.5
C-H	Cc1ocnc1OC12NCCCC1CCC[C]2B(O)O + hydrogen atom, [H]	99.2
C-H	Cc1ocnc1OC12NCCCC1[CH]CCC2B(O)O + hydrogen atom, [H]	103.9
C-H	Cc1ocnc1OC12NCCC[C]1CCCC2B(O)O + hydrogen atom, [H]	104.6
C-H	Cc1ocnc1OC12NCCCC1C[CH]CC2B(O)O + hydrogen atom, [H]	104.6
C-H	Cc1ocnc1OC12NC[CH]CC1CCCC2B(O)O + hydrogen atom, [H]	104.7
C-H	Cc1ocnc1OC12NCC[CH]C1CCCC2B(O)O + hydrogen atom, [H]	104.9
C-H	Cc1ocnc1OC12NCCCC1CC[CH]C2B(O)O + hydrogen atom, [H]	104.9
N-H	Cc1ocnc1OC12[N]CCCC1CCCC2B(O)O + hydrogen atom, [H]	105.9
C-B	Cc1ocnc1OC12[CH]CCCC1CCCN2 + O[B]O	109.4
C-O	Cc1[c]nco1 + [O]C12NCCCC1CCCC2B(O)O	111.2
O-H	Cc1ocnc1OC12NCCCC1CCCC2B([O])O + hydrogen atom, [H]	120.6
C-C	methyl radical, [CH3] + OB(O)C1CCCC2CCCNC21Oc1[c]ocn1	122.1
C-H	Cc1o[c]nc1OC12NCCCC1CCCC2B(O)O + hydrogen atom, [H]	123.6
B-O	Cc1ocnc1OC12NCCCC1CCCC2[B]O + hydroxyl radical, [OH]	155.6

## Cc1onc(F)c1CC1CCC1CC(=O)c1cnn[nH]1

bond	radicals formed	bond dissociation enthalpy (kcal/mol)
C-C	[CH2]c1c(F)noc1C + O=C(CC1[CH]CC1)c1cnn[nH]1	84.7
C-C	Cc1onc(F)c1CC1[CH]CC1 + [CH2]C(=O)c1cnn[nH]1	88.6
C-H	[CH2]c1onc(F)c1CC1CCC1CC(=O)c1cnn[nH]1 + hydrogen atom, [H]	89.9
C-C	[CH2]C1CCC1Cc1c(F)noc1C + O=[C]c1cnn[nH]1	90.3
C-H	Cc1onc(F)c1[CH]C1CCC1CC(=O)c1cnn[nH]1 + hydrogen atom, [H]	91.3
C-H	Cc1onc(F)c1CC1CCC1[CH]C(=O)c1cnn[nH]1 + hydrogen atom, [H]	92.4
C-H	Cc1onc(F)c1CC1CC[C]1CC(=O)c1cnn[nH]1 + hydrogen atom, [H]	99.0
C-H	Cc1onc(F)c1C[C]1CCC1CC(=O)c1cnn[nH]1 + hydrogen atom, [H]	99.7
C-H	Cc1onc(F)c1CC1C[CH]C1CC(=O)c1cnn[nH]1 + hydrogen atom, [H]	99.8
C-H	Cc1onc(F)c1CC1[CH]CC1CC(=O)c1cnn[nH]1 + hydrogen atom, [H]	100.0
N-H	Cc1onc(F)c1CC1CCC1CC(=O)C1=CN=N[N]1 + hydrogen atom, [H]	109.6
C-C	Cc1onc(F)c1CC1CCC1C[C]=O + [c]1cnn[nH]1	110.7
C-C	methyl radical, [CH3] + O=C(CC1CCC1Cc1[c]onc1F)c1cnn[nH]1	114.5
C-C	Cc1[c]c(F)no1 + [CH2]C1CCC1CC(=O)c1cnn[nH]1	116.3
C-H	Cc1onc(F)c1CC1CCC1CC(=O)c1[c]nn[nH]1 + hydrogen atom, [H]	118.8
C-F	Cc1on[c]c1CC1CCC1CC(=O)c1cnn[nH]1 + fluorine atom, [F]	128.1

## Cc1onc(S(C)(=O)=O)c1CN

bond	radicals formed	bond dissociation enthalpy (kcal/mol)
C-S	Cc1onc([S](=O)=O)c1CN + methyl radical, [CH3]	75.9
C-N	[CH2]c1c(S(C)(=O)=O)noc1C + amino radical, [NH2]	77.0
C-H	Cc1onc(S(C)(=O)=O)c1[CH]N + hydrogen atom, [H]	83.8
C-S	Cc1on[c]c1CN + C[S](=O)=O	84.2
C-H	[CH2]c1onc(S(C)(=O)=O)c1CN + hydrogen atom, [H]	90.6
N-H	Cc1onc(S(C)(=O)=O)c1C[NH] + hydrogen atom, [H]	101.1
C-H	[CH2]S(=O)(=O)c1noc(C)c1CN + hydrogen atom, [H]	105.2
C-C	Cc1[c]c(S(C)(=O)=O)no1 + [CH2]N	107.9
C-C	methyl radical, [CH3] + CS(=O)(=O)c1no[c]c1CN	114.3